**Calculated heats of reaction (gas phase, 298.15 K, ±3 kJ/mol)**

| reaction | ΔH (kJ/mol) | ΔG (kJ/mol) |
| --- | --- | --- |
| O=C(OCC1CC1)C(O)O + methane, C = methylcyclopropane, CC1CC1 + COC(=O)C(O)O | 24 | 14 |
| O=C(OCC1CC1)C(O)O = O=C(O)C(=O)OCC1CC1 + hydrogen, [H][H] | 30 | -4 |